## Calculated conformers (gas phase, atoms numbered as in the SMILES, hydrogens last, machine-learned potential, ±0.4 kJ/mol)

### OCc1nnc[nH]1

conformer: shape | energy above the lowest (kJ/mol)
1: H8-O1-C2-C3 -69°; O1-C2-C3-N4 130° | 0.00
2: H8-O1-C2-C3 -178°; O1-C2-C3-N4 -178° | 1.21

### C=C[C@]1(CN)OCS[C@H]2CCC[C@@H]21

1: C1-C2-C3-C4 -118°; C2-C3-C4-N5 -173°; C3-C4-N5-H19 -69°; C2 on C3 axial; C4 on C3 equatorial; C10 on C9 equatorial; C12 on C13 equatorial | 0.00
2: C1-C2-C3-C4 89°; C2-C3-C4-N5 -65°; C3-C4-N5-H19 177°; C2 on C3 axial; C4 on C3 equatorial; C10 on C9 equatorial; C12 on C13 equatorial | 1.40
3: C1-C2-C3-C4 82°; C2-C3-C4-N5 53°; C3-C4-N5-H19 -75°; C2 on C3 axial; C4 on C3 equatorial; C10 on C9 equatorial; C12 on C13 equatorial | 2.08
4: C1-C2-C3-C4 -120°; C2-C3-C4-N5 -57°; C3-C4-N5-H19 -65°; C2 on C3 axial; C4 on C3 equatorial; C10 on C9 equatorial; C12 on C13 equatorial | 2.29
5: C1-C2-C3-C4 -115°; C2-C3-C4-N5 -57°; C3-C4-N5-H19 -50°; C2 on C3 axial; C4 on C3 equatorial; C10 on C9 equatorial; C12 on C13 equatorial | 2.37

### C=C[C@]1(CN)OCS[C@@H]2CCC[C@@H]21

1: C1-C2-C3-C4 -90°; C2-C3-C4-N5 62°; C3-C4-N5-H19 -50°; C2 on C3 equatorial; C4 on C3 axial; C10 on C9 equatorial; C12 on C13 axial | 0.00
2: C1-C2-C3-C4 -19°; C2-C3-C4-N5 -174°; C3-C4-N5-H19 68° | 6.03
3: C1-C2-C3-C4 107°; C2-C3-C4-N5 -64°; C3-C4-N5-H19 61° | 8.19
4: C1-C2-C3-C4 -97°; C2-C3-C4-N5 64°; C3-C4-N5-H19 -51° | 9.92
5: C1-C2-C3-C4 -27°; C2-C3-C4-N5 -64°; C3-C4-N5-H19 56° | 9.97